Distorted molecules, computed positions (Å), relaxed positions (Å), forces (eV/Å, ±0.009) and work on the way back, half of force times distance (eV). Atoms in the order of the SMILES, hydrogens last

## C=CO[C@H](C=C)/C=C/OC

22
positions, relaxed positions, forces, work
C -2.432 2.084 0.957 -2.407 2.103 0.957 -0.442 2.923 0.102 0.022
C -1.184 2.413 0.666 -1.149 2.461 0.694 1.206 1.682 0.385 0.067
O -0.138 1.572 0.394 -0.097 1.676 0.360 0.191 5.471 -0.107 0.290
C -0.368 0.291 0.256 -0.331 0.265 0.242 1.096 -3.920 -2.383 0.088
C -0.386 -0.323 1.543 -0.413 -0.366 1.603 -2.179 -2.661 3.409 0.189
C -1.397 -1.136 1.976 -1.387 -1.190 1.981 1.646 -0.012 0.913 0.011
C 0.856 -0.272 -0.557 0.817 -0.286 -0.539 -3.332 0.493 0.705 0.068
C 0.635 -0.891 -1.690 0.616 -0.895 -1.710 -1.673 -0.827 -2.479 0.042
O 1.588 -1.433 -2.537 1.539 -1.460 -2.516 -2.907 0.070 0.611 0.077
C 2.849 -1.385 -2.022 2.879 -1.381 -2.064 3.240 -0.557 -2.585 0.102
H -3.172 2.889 1.175 -3.117 2.883 1.182 0.879 -0.763 -0.283 0.025
H -2.754 1.122 1.032 -2.749 1.082 0.977 -0.859 -2.466 0.117 0.044
H -0.830 3.491 0.709 -0.841 3.496 0.716 -0.447 -1.648 -0.247 -0.003
H -1.319 0.050 -0.228 -1.264 0.099 -0.303 0.078 0.115 -0.519 0.024
H 0.354 -0.052 2.267 0.406 -0.132 2.273 0.642 0.174 0.074 0.010
H -1.410 -1.659 2.996 -1.388 -1.656 2.955 0.074 1.048 -1.695 0.037
H -2.164 -1.390 1.273 -2.209 -1.426 1.316 -0.526 -0.205 -0.129 0.013
H 1.770 -0.147 -0.108 1.800 -0.172 -0.107 2.012 0.316 0.887 0.027
H -0.450 -0.985 -2.104 -0.374 -0.997 -2.135 2.310 0.040 0.607 0.078
H 3.487 -1.934 -2.893 3.483 -1.883 -2.811 -1.072 1.244 2.405 0.132
H 2.981 -1.876 -1.059 2.991 -1.880 -1.099 -0.110 -0.118 -0.011 0.000
H 3.179 -0.332 -1.977 3.193 -0.340 -1.969 0.170 -0.400 0.224 0.004

Sum of the work: 1.348 eV. Energy above the relaxed shape: 1.341 eV

## COCC(=O)/C=C(\O)C1CCC1

26
positions, relaxed positions, forces, work
C -3.521 -1.097 1.151 -3.461 -1.121 1.177 7.728 -1.658 6.150 0.332
O -2.925 -2.148 0.434 -2.867 -2.119 0.371 0.480 0.340 -0.662 0.040
C -2.838 -1.677 -0.855 -2.747 -1.706 -0.966 9.065 -4.947 -0.565 0.516
C -1.645 -0.761 -1.303 -1.631 -0.707 -1.223 1.120 -7.599 14.037 0.364
O -1.617 -0.024 -2.105 -1.698 -0.019 -2.254 -2.050 8.767 -12.733 1.054
C -0.458 -0.627 -0.340 -0.535 -0.623 -0.299 -4.296 -3.426 1.639 0.192
C 0.397 0.318 -0.529 0.493 0.246 -0.529 6.465 1.734 -2.316 0.248
O 0.584 0.996 -1.734 0.521 1.036 -1.593 1.708 0.372 2.559 0.134
C 1.698 0.480 0.146 1.659 0.399 0.374 -4.997 -1.327 9.938 1.284
C 2.012 1.913 0.912 1.993 1.823 0.897 6.324 -9.415 1.444 0.353
C 3.619 1.547 0.717 3.490 1.482 0.737 -6.662 -5.808 1.496 0.633
C 2.989 0.305 -0.305 3.080 0.367 -0.246 5.307 4.312 -3.779 0.264
H -3.598 -1.517 2.232 -3.544 -1.529 2.180 -0.153 1.091 -1.750 0.035
H -4.350 -0.957 0.748 -4.457 -0.864 0.807 -7.509 1.933 -2.999 0.403
H -2.827 -0.207 1.158 -2.851 -0.214 1.207 -0.959 -0.650 0.041 0.015
H -3.589 -1.413 -1.335 -3.677 -1.270 -1.344 -7.666 3.092 -3.301 0.573
H -2.544 -2.559 -1.565 -2.525 -2.595 -1.558 -0.338 0.649 1.378 -0.010
H -0.562 -1.158 0.618 -0.523 -1.256 0.572 0.641 0.252 -0.563 0.013
H -0.268 0.816 -1.972 -0.305 0.833 -2.107 -3.721 0.156 -3.350 0.296
H 1.545 -0.330 1.169 1.576 -0.307 1.199 0.499 2.009 -2.462 -0.006
H 1.597 2.009 1.799 1.622 2.087 1.884 -1.639 0.669 4.121 0.181
H 1.738 2.445 0.246 1.678 2.569 0.172 -3.295 7.963 -7.859 0.883
H 3.953 1.065 1.631 3.902 1.069 1.656 0.142 -0.006 0.008 -0.004
H 4.249 2.226 0.418 4.150 2.263 0.369 3.164 3.606 -2.037 -0.040
H 3.515 -0.617 -0.290 3.614 -0.580 -0.213 0.134 -0.783 -0.148 -0.014
H 3.002 0.822 -1.374 3.047 0.734 -1.270 0.507 -1.324 1.709 0.159

Sum of the work: 7.897 eV. Energy above the relaxed shape: 7.741 eV